## Heats of reaction, calculated (gas phase, 298.15 K, ±0.02 eV)

reaction,type,ΔH (eV),Gibbs energy of reaction (eV),log10 K
NC1CC(CO)OC1=O ⇌ C=C1CC(N)C(=O)O1 + O,loss of water,0.351,-0.135,2.3
CC#CC1OC1C(C)C + [H][H] ⇌ CC=CC1OC1C(C)C,hydrogenation of the C#C bond to C=C,-1.749,-1.324,22.4
Cc1ncc(Cl)cn1 + ClCl ⇌ ClCc1ncc(Cl)cn1 + Cl,chlorination of a saturated carbon,-1.080,-1.042,17.6